## Computed conformers (gas phase, atoms numbered as in the SMILES, hydrogens last, from a machine-learned potential, ±0.1 kcal/mol)

### Nc1nc(B(O)O)c(Cl)cc1/N=N/[C@H](O)OC(=O)c1cocn1

conformer: shape | relative energy (kcal/mol)
1: H24-N1-C2-N3 3°; N3-C4-B5-O6 0°; C4-B5-O6-H26 0°; C4-B5-O7-H27 0°; C10-C11-N12-N13 180°; hydrogen bond N1-H···N13 1.98 Å; hydrogen bond O6-H···N3 2.12 Å; hydrogen bond O15-H···O18 2.19 Å | 0.00
2: H24-N1-C2-N3 -3°; N3-C4-B5-O6 180°; C4-B5-O6-H26 -180°; C4-B5-O7-H27 0°; C10-C11-N12-N13 179°; hydrogen bond N1-H···N13 1.98 Å; hydrogen bond O7-H···N3 2.11 Å; hydrogen bond O15-H···O18 2.17 Å | 0.47
3: H24-N1-C2-N3 177°; N3-C4-B5-O6 180°; C4-B5-O6-H26 0°; C4-B5-O7-H27 0°; C10-C11-N12-N13 -179°; hydrogen bond N1-H···N13 1.99 Å; hydrogen bond O7-H···N3 2.12 Å | 1.79
4: H24-N1-C2-N3 -18°; N3-C4-B5-O6 -1°; C4-B5-O6-H26 0°; C4-B5-O7-H27 0°; C10-C11-N12-N13 -14°; hydrogen bond O6-H···N3 2.12 Å; hydrogen bond O15-H···O18 2.14 Å | 2.16
5: H24-N1-C2-N3 165°; N3-C4-B5-O6 -178°; C4-B5-O6-H26 180°; C4-B5-O7-H27 0°; C10-C11-N12-N13 1°; hydrogen bond O7-H···N3 2.11 Å | 3.94

### Nc1nc(Br)ccc1NCN1CC[C@H]2CCCCC[C@H]2C1

1: H22-N1-C2-N3 10°; C7-C8-N9-C10 12°; C8-N9-C10-N11 54°; N9-C10-N11-C12 -176°; C10 on N11 equatorial; C15 on C14 equatorial; C19 on C20 axial | 0.00
2: H22-N1-C2-N3 -10°; C7-C8-N9-C10 -9°; C8-N9-C10-N11 -57°; N9-C10-N11-C12 -64°; C10 on N11 equatorial; C15 on C14 equatorial; C19 on C20 axial | 0.10
3: H22-N1-C2-N3 -13°; C7-C8-N9-C10 -8°; C8-N9-C10-N11 -176°; N9-C10-N11-C12 -75°; C10 on N11 axial; C15 on C14 axial; C19 on C20 equatorial | 2.17
4: H22-N1-C2-N3 139°; C7-C8-N9-C10 -97°; C8-N9-C10-N11 -77°; N9-C10-N11-C12 -83°; C10 on N11 equatorial; C15 on C14 equatorial; C19 on C20 axial; hydrogen bond N1-H···N11 2.07 Å | 2.18
5: H22-N1-C2-N3 -141°; C7-C8-N9-C10 -9°; C8-N9-C10-N11 -179°; N9-C10-N11-C12 66°; C10 on N11 equatorial; C15 on C14 equatorial; C19 on C20 axial | 2.18

### Nc1nc(Br)ccc1NCN1CC[C@H]2CCCCC[C@@H]2C1

1: H22-N1-C2-N3 11°; C7-C8-N9-C10 -51°; C8-N9-C10-N11 -82°; N9-C10-N11-C12 62°; C10 on N11 equatorial; C15 on C14 equatorial; C19 on C20 equatorial | 0.00
2: H22-N1-C2-N3 -10°; C7-C8-N9-C10 -18°; C8-N9-C10-N11 -149°; N9-C10-N11-C12 -154°; C10 on N11 equatorial; C15 on C14 equatorial; C19 on C20 equatorial | 0.13
3: H22-N1-C2-N3 -14°; C7-C8-N9-C10 -8°; C8-N9-C10-N11 -176°; N9-C10-N11-C12 155°; C10 on N11 axial; C15 on C14 equatorial; C19 on C20 equatorial | 0.19
4: H22-N1-C2-N3 -138°; C7-C8-N9-C10 -9°; C8-N9-C10-N11 -58°; N9-C10-N11-C12 177° | 1.75
5: H22-N1-C2-N3 143°; C7-C8-N9-C10 8°; C8-N9-C10-N11 180°; N9-C10-N11-C12 73° | 2.54